Computed geometry (isolated molecules, Å, at the energy minimum)

50
C13H26N6O3S2
H -1.24 2.12 -0.45
O -4.95 -1.21 -2.91
H -1.72 0.50 -2.05
C 0.79 -0.82 -2.03
H -1.76 2.67 1.86
H -1.33 -0.83 -3.82
C 1.60 -2.33 1.43
C -1.36 1.68 1.64
N -0.61 -0.11 -3.80
H -3.84 -1.11 -0.82
C 1.59 2.41 1.50
N -3.72 -0.52 -2.80
H -3.29 1.00 0.92
C 0.56 2.82 0.45
H 2.32 -0.22 3.94
C -0.55 1.79 0.33
H 1.05 2.94 -0.52
H -2.96 0.61 2.61
C 1.01 -0.06 0.98
H 2.00 -2.05 2.41
C -1.22 -0.54 -0.36
H -5.16 -1.10 -3.83
H 2.36 -4.33 1.49
H 0.24 1.10 -2.02
H 2.44 3.09 1.48
S -2.02 -1.01 1.19
N 0.66 -0.65 -3.45
N 2.96 0.50 2.31
H -0.69 1.42 2.46
C 2.39 -3.46 0.84
N 0.71 0.48 -1.38
H 0.55 -2.61 1.56
H 3.43 -3.16 0.70
H 2.73 0.99 0.35
H 1.98 -3.74 -0.13
N -2.19 0.15 -1.21
H 3.73 1.16 2.41
H 1.74 -1.31 -1.83
C -2.52 0.69 1.62
C 2.10 0.99 1.24
H 0.83 -1.54 -3.90
H 0.13 3.79 0.72
S -0.51 -1.96 -1.24
O 1.70 -1.22 0.55
H 1.16 2.46 2.50
C 0.00 0.42 -0.10
O 2.26 0.65 3.56
C -3.31 -0.56 -1.59
H 0.48 -0.27 1.90
H -0.53 0.31 -4.71
SMILES: CCO[C@H]1[C@H](NO)CC[C@@H]2CCS[C@]3(N/C=N/O)S[C@@H](NN)N[C@]213